Conformers, calculated (isolated molecules, atoms numbered as in the SMILES, hydrogens last, ±0.4 kJ/mol):

C=C[C@H](S)C[C@H](C=C)P(C)C:

{"conformer": "1", "shape": "C1-C2-C3-S4 -119°; C2-C3-S4-H16 54°; C2-C3-C5-C6 -65°; C3-C5-C6-C7 -63°; C5-C6-C7-C8 132°", "energy_above_the_lowest_kj_per_mol": 0.00}
{"conformer": "2", "shape": "C1-C2-C3-S4 -116°; C2-C3-S4-H16 -169°; C2-C3-C5-C6 -64°; C3-C5-C6-C7 -63°; C5-C6-C7-C8 127°", "energy_above_the_lowest_kj_per_mol": 2.76}
{"conformer": "3", "shape": "C1-C2-C3-S4 -118°; C2-C3-S4-H16 53°; C2-C3-C5-C6 -68°; C3-C5-C6-C7 -70°; C5-C6-C7-C8 -15°", "energy_above_the_lowest_kj_per_mol": 5.50}
{"conformer": "4", "shape": "C1-C2-C3-S4 -117°; C2-C3-S4-H16 -68°; C2-C3-C5-C6 -62°; C3-C5-C6-C7 -65°; C5-C6-C7-C8 -24°", "energy_above_the_lowest_kj_per_mol": 6.13}
{"conformer": "5", "shape": "C1-C2-C3-S4 -118°; C2-C3-S4-H16 55°; C2-C3-C5-C6 -175°; C3-C5-C6-C7 -168°; C5-C6-C7-C8 -17°", "energy_above_the_lowest_kj_per_mol": 7.18}

C=C[C@H](S)C[C@@H](C=C)P(C)C:

{"conformer": "1", "shape": "C1-C2-C3-S4 121°; C2-C3-S4-H16 -55°; C2-C3-C5-C6 -173°; C3-C5-C6-C7 62°; C5-C6-C7-C8 -124°", "energy_above_the_lowest_kj_per_mol": 0.00}
{"conformer": "2", "shape": "C1-C2-C3-S4 -119°; C2-C3-S4-H16 57°; C2-C3-C5-C6 -62°; C3-C5-C6-C7 171°; C5-C6-C7-C8 -133°", "energy_above_the_lowest_kj_per_mol": 1.22}
{"conformer": "3", "shape": "C1-C2-C3-S4 -119°; C2-C3-S4-H16 171°; C2-C3-C5-C6 -179°; C3-C5-C6-C7 56°; C5-C6-C7-C8 -128°", "energy_above_the_lowest_kj_per_mol": 2.69}
{"conformer": "4", "shape": "C1-C2-C3-S4 118°; C2-C3-S4-H16 155°; C2-C3-C5-C6 -178°; C3-C5-C6-C7 54°; C5-C6-C7-C8 -133°", "energy_above_the_lowest_kj_per_mol": 2.97}
{"conformer": "5", "shape": "C1-C2-C3-S4 -118°; C2-C3-S4-H16 -68°; C2-C3-C5-C6 -61°; C3-C5-C6-C7 169°; C5-C6-C7-C8 18°", "energy_above_the_lowest_kj_per_mol": 5.85}